# Enthalpies of isomers of C5H7BrO (computed, gas phase, 298.15 K, from a machine-learned potential, ±0.007 eV)

isomer	enthalpy above the lowest of these (eV)
CC(=O)/C=C\CBr	0.072
CC(=O)/C=C/CBr	0.000